Calculated electron affinities of radicals (isolated molecules, 298.15 K, ±0.7 kcal/mol):

radical                              anion                                 electron affinity (kcal/mol)
CCOc1nc2nsnc2c([NH])c1C(=O)Nc1nnon1  CCOc1nc2nsnc2c([NH-])c1C(=O)Nc1nnon1  88.7